# Conformers, computed (isolated molecules, atoms numbered as in the SMILES, hydrogens last, from a machine-learned potential, ±0.004 eV)

## CC(=O)CC(=O)Nc1cccc(CO)c1

conformer: shape | energy above the lowest (eV)
1: C1-C2-C4-C5 144°; C2-C4-C5-O6 -150°; C4-C5-N7-C8 179°; C5-N7-C8-C9 174°; C11-C12-C13-O14 41°; hydrogen bond N7-H···O3 1.91 Å | 0.000
2: C1-C2-C4-C5 -151°; C2-C4-C5-O6 156°; C4-C5-N7-C8 -180°; C5-N7-C8-C9 -175°; C11-C12-C13-O14 -46°; hydrogen bond N7-H···O3 1.89 Å | 0.001
3: C1-C2-C4-C5 151°; C2-C4-C5-O6 -153°; C4-C5-N7-C8 179°; C5-N7-C8-C9 172°; C11-C12-C13-O14 -51°; hydrogen bond N7-H···O3 1.90 Å | 0.001
4: C1-C2-C4-C5 -153°; C2-C4-C5-O6 157°; C4-C5-N7-C8 -179°; C5-N7-C8-C9 8°; C11-C12-C13-O14 -144°; hydrogen bond N7-H···O3 1.89 Å | 0.005
5: C1-C2-C4-C5 155°; C2-C4-C5-O6 -159°; C4-C5-N7-C8 178°; C5-N7-C8-C9 -3°; C11-C12-C13-O14 29°; hydrogen bond N7-H···O3 1.89 Å | 0.061

## N[C@H]1OCNC[C@H]1C(F)F

1: H11-N1-C2-O3 55°; C6-C7-C8-F9 -52°; N1 on C2 equatorial; C8 on C7 axial | 0.000
2: H11-N1-C2-O3 -60°; C6-C7-C8-F9 -176°; N1 on C2 axial; C8 on C7 equatorial | 0.024
3: H11-N1-C2-O3 50°; C6-C7-C8-F9 176°; N1 on C2 axial; C8 on C7 equatorial | 0.082
4: H11-N1-C2-O3 55°; C6-C7-C8-F9 -176°; N1 on C2 equatorial; C8 on C7 axial | 0.092
5: H11-N1-C2-O3 -166°; C6-C7-C8-F9 54°; N1 on C2 axial; C8 on C7 equatorial | 0.116